Deprotonation enthalpies, calculated (isolated molecules, 298.15 K, ±0.4 kcal/mol)

O=CC1=CC(S)C1:

| ion formed | atom | deprotonation enthalpy (kcal/mol) |
| --- | --- | --- |
| O=CC1=CC([S-])C1 | S | 342.3 |

O=CC1C=CC1:

| ion formed | atom | deprotonation enthalpy (kcal/mol) |
| --- | --- | --- |
| O=C[C-]1C=CC1 | C | 359.6 |